## Electron affinities of radicals, calculated (isolated molecules, 298.15 K, from a machine-learned potential, ±2 kJ/mol)

radical,anion,electron affinity (kJ/mol)
[CH2]C(=O)NCC(C)C1(C)CC(Br)Cc2ncnnc21,[CH2-]C(=O)NCC(C)C1(C)CC(Br)Cc2ncnnc21,194
CC(=CB([O])O)[N+](=O)[O-],CC(=CB([O-])O)[N+](=O)[O-],364
OCCC1=NN=C(Cl)[N]1,OCCc1nnc(Cl)[n-]1,370